Calculated deprotonation enthalpies (gas phase, 298.15 K, from a machine-learned potential, ±2 kJ/mol)

C#CCCc1cccc(Br)c1

| ion formed | atom | deprotonation enthalpy (kJ/mol) |
| --- | --- | --- |
| [C-]#CCCc1cccc(Br)c1 | C | 1570.6 |

C#CCCc1cccc(C#C)c1

| ion formed | atom | deprotonation enthalpy (kJ/mol) |
| --- | --- | --- |
| [C-]#Cc1cccc(CCC#C)c1 | C | 1545.4 |
| [C-]#CCCc1cccc(C#C)c1 | C | 1569.2 |

C#CCCc1cccc(C(=O)O)c1

| ion formed | atom | deprotonation enthalpy (kJ/mol) |
| --- | --- | --- |
| C#CCCc1cccc(C(=O)[O-])c1 | O | 1416.0 |
| [C-]#CCCc1cccc(C(=O)O)c1 | C | 1562.7 |

C#CCCc1cccc(C)c1

| ion formed | atom | deprotonation enthalpy (kJ/mol) |
| --- | --- | --- |
| [C-]#CCCc1cccc(C)c1 | C | 1586.3 |

C#CCCc1cccc(C=C)c1

| ion formed | atom | deprotonation enthalpy (kJ/mol) |
| --- | --- | --- |
| [C-]#CCCc1cccc(C=C)c1 | C | 1582.2 |

C#CCCc1cccc(F)c1

| ion formed | atom | deprotonation enthalpy (kJ/mol) |
| --- | --- | --- |
| [C-]#CCCc1cccc(F)c1 | C | 1569.9 |

C#CCCc1cccc(N(C)C)c1

| ion formed | atom | deprotonation enthalpy (kJ/mol) |
| --- | --- | --- |
| [C-]#CCCc1cccc(N(C)C)c1 | C | 1568.1 |

C#CCCc1cccc(OC)c1

| ion formed | atom | deprotonation enthalpy (kJ/mol) |
| --- | --- | --- |
| [C-]#CCCc1cccc(OC)c1 | C | 1561.2 |